Conformers of O=C(Nc1cnccn1)c1cc[nH]c1, computed (gas phase, atoms numbered as in the SMILES, hydrogens last, ±0.1 kcal/mol):

conformer  shape                                                  ΔE (kcal/mol)
1          O1-C2-N3-C4 0°; C2-N3-C4-C5 0°; O1-C2-C10-C11 180°     0.00
2          O1-C2-N3-C4 0°; C2-N3-C4-C5 1°; O1-C2-C10-C11 0°       1.06
3          O1-C2-N3-C4 -153°; C2-N3-C4-C5 20°; O1-C2-C10-C11 28°  6.33